**Geometry, computed (gas phase, Å, at the energy minimum)**

40
C15H17BN2O4S
C -0.9583 -1.3630 -1.5044
C -2.2208 0.6638 2.0958
C -1.8109 -0.0411 0.8251
C -2.3112 0.3399 -0.4233
H 2.1985 -1.7336 2.0956
H 2.2809 -2.1342 -1.5521
C 2.9507 0.2778 2.1027
H -0.6310 -1.8863 -2.3915
C 3.4633 1.2290 0.1160
S 0.7811 -2.9660 -0.1532
C -3.4854 1.4950 1.9294
H -2.4778 2.9574 0.7236
O 0.8698 -3.3926 1.2031
C -3.3271 1.4484 -0.5563
H -4.2288 3.0293 0.5923
C 3.0664 0.1072 -0.6247
H -2.2799 -0.0378 -2.5338
H -0.4965 -1.4011 1.8558
C 2.5366 -0.8993 1.5018
N 3.4105 1.3453 1.4415
H 3.7321 1.3483 -3.6768
H -3.6367 2.1174 2.8111
C 2.5817 -0.9898 0.1110
H 3.8408 2.0921 -0.4168
H -3.1065 2.0293 -1.4530
H -4.3115 0.9975 -0.7146
C -1.8797 -0.3337 -1.5722
B 3.1859 0.1798 -2.1771
C -0.8847 -1.0841 0.8972
H 2.9181 -0.8238 -3.8770
H -4.3536 0.8354 1.8471
O 3.6613 1.3347 -2.7223
H 2.9204 0.3646 3.1814
O 2.8134 -0.9088 -2.9288
H -2.3425 -0.0739 2.8902
O 0.6060 -3.8938 -1.2209
N 2.1724 -2.1629 -0.5448
C -3.3831 2.3464 0.6718
H -1.4001 1.3182 2.4048
C -0.4641 -1.7311 -0.2536
SMILES: O=S(=O)(Nc1ccncc1B(O)O)c1ccc2c(c1)CCCC2

22
C7H12O2S
C -0.8749 1.1294 -1.2418
C -0.5062 -0.0732 0.8387
H 0.9078 0.6243 3.2624
H -0.4090 1.6726 -2.0604
H -1.8251 -0.5876 -2.2226
H 2.4821 -0.1707 3.0017
H -0.0979 2.0702 0.5908
C 1.6146 0.2666 2.5149
C -1.2519 -0.9890 -0.1625
H -1.8614 1.5542 -1.0503
O 1.7734 -1.3377 0.4249
H 1.0208 0.9883 -0.2546
C -0.0230 1.1416 0.0293
C 0.2433 -0.9108 -2.2065
O 1.0091 -0.2372 -2.8485
H -2.3168 -0.9884 0.0629
H 0.3953 -1.9994 -2.1041
H 1.9263 1.0677 1.8489
H -1.1474 0.2045 1.6764
S 0.8513 -1.0414 1.5528
H -0.9074 -2.0244 -0.1146
C -1.0032 -0.3596 -1.5376
SMILES: C[S@](=O)[C@H]1CC[C@@H](C=O)C1